Calculated bonds broken and formed (isolated molecules, 298.15 K, bond dissociation enthalpies in kJ/mol, from a machine-learned potential, ±2 kJ/mol)

C=COCC(=C)C(C)C + OO (hydrogen peroxide) → C=COCC(=C)C(C)O + CO (methanol)
Broken: C-C in C=COCC(=C)C(C)C 316.1, O-O in OO (hydrogen peroxide) 209.5
Formed: C-O in C=COCC(=C)C(C)O 345.8, C-O in CO (methanol) 384.1
ΔH = 525.6 - 729.9 = -204.3 kJ/mol

C=COCC(=C)CCl + OO (hydrogen peroxide) → C=COCO + C=C(O)CCl
Broken: C-C in C=COCC(=C)CCl 407.4, O-O in OO (hydrogen peroxide) 209.5
Formed: C-O in C=COCO 410.0, C-O in C=C(O)CCl 454.1
ΔH = 616.9 - 864.1 = -247.2 kJ/mol